# Computed electron affinities of radicals (isolated molecules, 298.15 K, ±0.017 eV)

radical: anion, electron affinity (eV)
- N#CC=C[NH]: N#CC=C[NH-], 2.393